**Isomers of C21H31NO2 (calculated, isolated molecules, 298.15 K, from a machine-learned potential, ±0.3 kcal/mol)**

{"isomer": "N[C@]12CCC[C@H]1CC[C@@H]2C#CCCOC(=O)[C@H]1C[C@@H]2CCCC[C@H]21", "relative_enthalpy_kcal_per_mol": 5.7}
{"isomer": "N[C@]12CCC[C@H]1CC[C@H]2C#CCCOC(=O)[C@H]1C[C@@H]2CCCC[C@@H]21", "relative_enthalpy_kcal_per_mol": 0.0}
{"isomer": "N[C@]12CCC[C@H]1CC[C@H]2C#CCCOC(=O)[C@@H]1C[C@@H]2CCCC[C@@H]21", "relative_enthalpy_kcal_per_mol": 0.8}
{"isomer": "N[C@]12CCC[C@H]1CC[C@@H]2C#CCCOC(=O)[C@H]1C[C@H]2CCCC[C@@H]21", "relative_enthalpy_kcal_per_mol": 1.7}